Computed deprotonation enthalpies (gas phase, 298.15 K, ±0.03 eV)

N#CN(c1ncccn1)S(=O)(=O)c1ncc(NCC=O)s1:

ion formed: atom, deprotonation enthalpy (eV)
- N#CN(c1ncccn1)S(=O)(=O)c1ncc([N-]CC=O)s1: N, 14.007
- N#CN(c1ncccn1)S(=O)(=O)c1ncc(N[CH-]C=O)s1: C, 14.241

N#CN1CC(C=Cc2ccccc2)CC1(O)B(O)O:

- N#CN1CC(C=Cc2ccccc2)CC1(O)B([O-])O: O, 14.520
- N#CN1CC(C=Cc2ccccc2)CC1([O-])B(O)O: O, 14.996

N#CN1CC(N)(C#N)C1Cc1ncc(OC(=O)C2CCCCC2)o1:

- N#CN1CC(N)(C#N)C1Cc1ncc(OC(=O)[C-]2CCCCC2)o1: C, 15.150
- N#CN1CC([NH-])(C#N)C1Cc1ncc(OC(=O)C2CCCCC2)o1: N, 15.501